**Geometry and vibrations of C[C@@]1(B(O)O)CSC[C@@H](O)C1, C6H13BO3S, calculated (isolated molecules, Å, at the energy minimum)**

Vibrational wavenumbers, cm⁻¹: 55, 99, 147, 207, 215, 234, 242, 255, 275, 312, 329, 352, 370, 436, 453, 495, 527, 590, 665, 711, 754, 757, 794, 854, 874, 910, 940, 984, 1031, 1034, 1058, 1095, 1100, 1116, 1119, 1148, 1211, 1239, 1258, 1270, 1286, 1300, 1331, 1399, 1400, 1417, 1424, 1439, 1467, 1470, 1494, 1502, 1509, 2998, 3007, 3021, 3024, 3052, 3055, 3089, 3094, 3124, 3126, 3656, 3834, 3847
Zero-point energy: 125.6 kcal/mol
Entropy at 298.15 K (vibrations below 60 cm^-1 counted as 60): 438.3 J/(mol K)
Rotational constants (GHz): 1.175, 0.802, 0.690

24
C[C@@]1(B(O)O)CSC[C@@H](O)C1
C -1.3785 0.2949 -1.8170
C -0.4963 0.3818 -0.5653
B 0.6234 1.4999 -0.7830
O 1.1311 2.3017 0.1905
O 1.1249 1.6359 -2.0457
C -1.4200 0.6523 0.6285
S -0.5956 0.6736 2.2407
C 0.1844 -0.9497 2.1445
C 1.0236 -1.1128 0.8923
O 1.6007 -2.4092 0.9937
C 0.1838 -0.9881 -0.3706
H -2.1278 -0.4915 -1.7003
H -1.9009 1.2348 -1.9995
H -0.7783 0.0735 -2.6974
H 0.7831 2.0708 1.0640
H 1.8184 2.2993 -2.0703
H -2.2065 -0.1066 0.6616
H -1.9051 1.6251 0.5377
H -0.5838 -1.7240 2.1689
H 0.8059 -1.0529 3.0318
H 1.8120 -0.3517 0.8956
H 2.0712 -2.5930 0.1777
H 0.8155 -1.1959 -1.2397
H -0.5853 -1.7685 -0.3387